**Conformers (calculated, isolated molecules, atoms numbered as in the SMILES, hydrogens last, machine-learned potential, ±0.4 kJ/mol)**

NC[C@H]1CC[C@H](C=O)[C@@H](Cl)C1

conformer,shape,relative energy (kJ/mol)
1,H12-N1-C2-C3 -76°; N1-C2-C3-C4 63°; C5-C6-C7-O8 91°; C2 on C3 equatorial; C7 on C6 equatorial; Cl10 on C9 equatorial,0.0
2,H12-N1-C2-C3 -56°; N1-C2-C3-C4 175°; C5-C6-C7-O8 90°; C2 on C3 equatorial; C7 on C6 equatorial; Cl10 on C9 equatorial,1.1
3,H12-N1-C2-C3 57°; N1-C2-C3-C4 62°; C5-C6-C7-O8 -7°; C2 on C3 equatorial; C7 on C6 equatorial; Cl10 on C9 equatorial,1.3
4,H12-N1-C2-C3 79°; N1-C2-C3-C4 -61°; C5-C6-C7-O8 -9°; C2 on C3 equatorial; C7 on C6 equatorial; Cl10 on C9 equatorial,1.3
5,H12-N1-C2-C3 59°; N1-C2-C3-C4 -63°; C5-C6-C7-O8 91°; C2 on C3 equatorial; C7 on C6 equatorial; Cl10 on C9 equatorial,3.1

NC[C@H]1CC[C@@H](C=O)[C@H](Cl)C1

conformer,shape,relative energy (kJ/mol)
1,H12-N1-C2-C3 -68°; N1-C2-C3-C4 176°; C5-C6-C7-O8 131°; C2 on C3 equatorial; C7 on C6 axial; Cl10 on C9 axial,0.0
2,H12-N1-C2-C3 64°; N1-C2-C3-C4 175°; C5-C6-C7-O8 129°; C2 on C3 equatorial; C7 on C6 axial; Cl10 on C9 axial,0.7
3,H12-N1-C2-C3 60°; N1-C2-C3-C4 -62°; C5-C6-C7-O8 128°; C2 on C3 equatorial; C7 on C6 axial; Cl10 on C9 axial,2.5
4,H12-N1-C2-C3 -173°; N1-C2-C3-C4 64°; C5-C6-C7-O8 -10°; C2 on C3 equatorial; C7 on C6 axial; Cl10 on C9 axial,4.9
5,H12-N1-C2-C3 -67°; N1-C2-C3-C4 179°; C5-C6-C7-O8 8°; C2 on C3 axial; C7 on C6 equatorial; Cl10 on C9 equatorial,6.7

NC[C@H]1CC[C@@H](C=O)[C@@H](Cl)C1

conformer,shape,relative energy (kJ/mol)
1,H12-N1-C2-C3 -72°; N1-C2-C3-C4 174°; C5-C6-C7-O8 -13°; C2 on C3 equatorial; C7 on C6 axial; Cl10 on C9 equatorial,0.0
2,H12-N1-C2-C3 -166°; N1-C2-C3-C4 -62°; C5-C6-C7-O8 -16°; C2 on C3 equatorial; C7 on C6 axial; Cl10 on C9 equatorial,1.5
3,H12-N1-C2-C3 57°; N1-C2-C3-C4 62°; C5-C6-C7-O8 -13°; C2 on C3 equatorial; C7 on C6 axial; Cl10 on C9 equatorial,1.7